## Reaction enthalpies from bond strengths, computed (isolated molecules, 298.15 K, bond dissociation enthalpies in kJ/mol, ±2 kJ/mol)

O=[N+]([O-])c1cc(-c2ccccc2)cc([N+](=O)[O-])c1 + methane, C -> toluene, Cc1ccccc1 + O=[N+]([O-])c1cccc([N+](=O)[O-])c1: ΔH 30.4 kJ/mol
  broken: C-C in O=[N+]([O-])c1cc(-c2ccccc2)cc([N+](=O)[O-])c1 501.9, C-H in methane, C 438.0
  formed: C-C in toluene, Cc1ccccc1 431.1, C-H in O=[N+]([O-])c1cccc([N+](=O)[O-])c1 478.4

C=Cc1cc(CC)n[nH]1 + hydrogen, [H][H] -> ethane, CC + C=Cc1ccn[nH]1: ΔH -25.9 kJ/mol
  broken: C-C in C=Cc1cc(CC)n[nH]1 453.0, H-H in hydrogen, [H][H] 435.4
  formed: C-H in ethane, CC 422.8, C-H in C=Cc1ccn[nH]1 491.5

O=Cc1ncccc1Cl + chlorine, ClCl -> O=CCl + Clc1cccnc1Cl: ΔH -110.3 kJ/mol
  broken: C-C in O=Cc1ncccc1Cl 379.9, Cl-Cl in chlorine, ClCl 242.0
  formed: C-Cl in O=CCl 347.1, C-Cl in Clc1cccnc1Cl 385.1

CSCC#CCS + hydrogen fluoride, F -> CSCF + C#CCS: ΔH 62.8 kJ/mol
  broken: C-C in CSCC#CCS 488.6, F-H in hydrogen fluoride, F 570.3
  formed: C-F in CSCF 437.9, C-H in C#CCS 558.2

CC(NC(=O)c1ccccc1)C1CC1 + ammonia, N -> CC(N)NC(=O)c1ccccc1 + cyclopropane, C1CC1: ΔH 30.3 kJ/mol
  broken: C-C in CC(NC(=O)c1ccccc1)C1CC1 387.3, N-H in ammonia, N 448.6
  formed: C-N in CC(N)NC(=O)c1ccccc1 350.9, C-H in cyclopropane, C1CC1 454.7

N#CC1CCC(=O)C(S)C1 + chloromethane, CCl -> methane, C + N#CC1CCC(=O)C(S)C1Cl: ΔH -10.9 kJ/mol
  broken: H-C in N#CC1CCC(=O)C(S)C1 417.1, C-Cl in chloromethane, CCl 349.7
  formed: H-C in methane, C 438.0, C-Cl in N#CC1CCC(=O)C(S)C1Cl 339.7

Nc1ccncc1C1CC1 + chlorine, ClCl -> chlorocyclopropane, ClC1CC1 + Nc1ccncc1Cl: ΔH -75.2 kJ/mol
  broken: C-C in Nc1ccncc1C1CC1 478.5, Cl-Cl in chlorine, ClCl 242.0
  formed: C-Cl in chlorocyclopropane, ClC1CC1 383.8, C-Cl in Nc1ccncc1Cl 411.9

CS(=O)(=O)CNC(=O)Cc1ccccc1 + water, O -> CS(=O)(=O)CNC(=O)CO + benzene, c1ccccc1: ΔH 64.9 kJ/mol
  broken: C-C in CS(=O)(=O)CNC(=O)Cc1ccccc1 419.9, O-H in water, O 496.4
  formed: C-O in CS(=O)(=O)CNC(=O)CO 380.4, C-H in benzene, c1ccccc1 471.0